Calculated vibrations (gas phase, harmonic):

C/N=C(\CCO)CCOC, C7H15NO2:

Frequencies (harmonic, cm-1): 54, 63, 86, 89, 112, 178, 198, 201, 240, 254, 305, 343, 360, 448, 521, 586, 633, 692, 762, 840, 883, 927, 994, 1015, 1049, 1057, 1091, 1102, 1119, 1155, 1167, 1187, 1194, 1211, 1240, 1269, 1274, 1290, 1355, 1395, 1408, 1420, 1435, 1454, 1478, 1481, 1483, 1500, 1502, 1510, 1512, 1522, 1527, 1712, 3005, 3010, 3011, 3017, 3051, 3055, 3065, 3070, 3082, 3093, 3105, 3112, 3128, 3143, 3694
Zero-point energy: 583 kJ/mol
Entropy at 298.15 K (vibrations below 60 cm^-1 counted as 60): 454.2 J/(mol K)
Rotational constants (GHz): 1.488, 1.009, 0.781

C/N=C(/CCO)Cc1ccc(C#N)cc1, C12H14N2O:

Frequencies (harmonic, cm-1): 15, 23, 40, 67, 85, 110, 145, 167, 210, 231, 251, 290, 355, 399, 401, 409, 440, 483, 547, 550, 577, 606, 625, 656, 710, 738, 784, 835, 842, 858, 894, 926, 955, 980, 994, 1041, 1062, 1073, 1107, 1120, 1132, 1137, 1171, 1200, 1213, 1227, 1227, 1256, 1270, 1296, 1327, 1357, 1400, 1405, 1438, 1445, 1448, 1464, 1480, 1496, 1510, 1530, 1547, 1610, 1659, 1720, 2281, 3010, 3019, 3024, 3054, 3061, 3093, 3101, 3101, 3127, 3183, 3186, 3210, 3211, 3731
Zero-point energy: 628 kJ/mol
Entropy at 298.15 K (vibrations below 60 cm^-1 counted as 60): 512.8 J/(mol K)
Rotational constants (GHz): 1.276, 0.264, 0.256